Geometry and vibrations (calculated, isolated molecules, Å, at the energy minimum):

C#Cc1ccc(OS(=O)(=O)O)cc1, C8H6O4S:

19
C8H6O4S
C -4.2672 -0.7891 1.1052
C -3.1411 -0.6378 0.6991
C -1.8075 -0.4542 0.2153
C -1.4781 0.6865 -0.5251
C -0.1877 0.8705 -1.0001
C 0.7638 -0.0975 -0.7238
O 2.0621 0.0330 -1.2378
S 3.0635 0.9893 -0.4769
O 2.4405 2.2400 -0.2357
O 4.2812 0.8567 -1.1634
O 3.2117 0.2541 0.9104
C 0.4687 -1.2383 0.0041
C -0.8253 -1.4153 0.4739
H -5.2584 -0.9229 1.4613
H -2.2397 1.4252 -0.7263
H 0.0848 1.7469 -1.5676
H 2.6688 0.7199 1.5583
H 1.2421 -1.9689 0.1887
H -1.0820 -2.2982 1.0403

Harmonic vibrations (cm^-1): 36, 55, 72, 131, 145, 239, 260, 299, 325, 415, 419, 453, 462, 516, 521, 539, 561, 605, 634, 654, 669, 702, 747, 807, 840, 861, 877, 914, 972, 986, 1038, 1116, 1172, 1181, 1213, 1224, 1249, 1303, 1326, 1435, 1486, 1538, 1624, 1649, 2170, 3205, 3207, 3220, 3227, 3462, 3794
Zero-point energy: 3.506 eV
Entropy at 298.15 K (vibrations below 60 cm^-1 counted as 60): 448.9 J/(mol K)
Rotational constants (GHz): 2.422, 0.352, 0.337

C#Cc1ccc(Oc2ccccc2)cc1, C14H10O:

25
C14H10O
C -5.0488 -2.1524 1.6079
C -4.1055 -1.5722 1.1272
C -2.9866 -0.8833 0.5634
C -3.0924 0.4611 0.1926
C -2.0034 1.1335 -0.3384
C -0.7968 0.4644 -0.5084
O 0.2210 1.1738 -1.0937
C 1.5197 0.8955 -0.7244
C 1.8838 0.7304 0.6074
C 3.2211 0.5194 0.9209
C 4.1856 0.4844 -0.0810
C 3.8062 0.6629 -1.4067
C 2.4706 0.8657 -1.7345
C -0.6747 -0.8769 -0.1592
C -1.7675 -1.5415 0.3779
H -5.8768 -2.6612 2.0343
H -4.0314 0.9764 0.3319
H -2.0714 2.1728 -0.6242
H 1.1310 0.7660 1.3816
H 3.5084 0.3903 1.9548
H 5.2234 0.3216 0.1702
H 4.5492 0.6402 -2.1910
H 2.1538 1.0047 -2.7578
H 0.2630 -1.3930 -0.3035
H -1.6814 -2.5827 0.6528

Harmonic vibrations (cm^-1): 15, 42, 66, 112, 140, 228, 252, 294, 374, 416, 421, 436, 475, 508, 520, 537, 608, 614, 621, 655, 664, 702, 712, 737, 778, 815, 835, 844, 859, 886, 921, 965, 981, 983, 1001, 1019, 1034, 1044, 1096, 1121, 1171, 1182, 1186, 1222, 1232, 1284, 1302, 1319, 1332, 1351, 1442, 1491, 1528, 1542, 1617, 1641, 1644, 1660, 2165, 3186, 3193, 3198, 3200, 3204, 3209, 3213, 3215, 3215, 3464
Zero-point energy: 5.266 eV
Entropy at 298.15 K (vibrations below 60 cm^-1 counted as 60): 458.4 J/(mol K)
Rotational constants (GHz): 2.015, 0.276, 0.259

C#Cc1ccc(S(C)(=O)=O)cc1, C9H8O2S:

20
C9H8O2S
C 3.6387 -1.6752 -2.4285
C 2.6909 -1.3185 -1.7722
C 1.5660 -0.8997 -0.9948
C 1.7490 -0.4417 0.3149
C 0.6582 -0.0414 1.0722
C -0.6147 -0.0991 0.5138
S -2.0034 0.4198 1.4730
C -2.1321 2.1436 1.1055
O -1.6550 0.2952 2.8573
O -3.1698 -0.2252 0.9473
C -0.8158 -0.5590 -0.7835
C 0.2775 -0.9586 -1.5376
H 4.4718 -1.9906 -3.0063
H 2.7450 -0.4118 0.7313
H 0.7793 0.2924 2.0927
H -2.3239 2.2667 0.0435
H -1.2134 2.6407 1.4036
H -2.9726 2.5096 1.6912
H -1.8194 -0.6206 -1.1791
H 0.1436 -1.3264 -2.5442

Harmonic vibrations (cm^-1): 41, 64, 117, 152, 190, 221, 257, 285, 315, 403, 407, 416, 502, 507, 526, 558, 607, 642, 645, 667, 729, 772, 808, 859, 860, 975, 975, 986, 998, 1038, 1117, 1122, 1187, 1199, 1221, 1306, 1328, 1352, 1381, 1424, 1459, 1462, 1527, 1605, 1644, 2168, 3060, 3166, 3176, 3202, 3202, 3215, 3216, 3461
Zero-point energy: 4.012 eV
Entropy at 298.15 K (vibrations below 60 cm^-1 counted as 60): 437.0 J/(mol K)
Rotational constants (GHz): 2.562, 0.426, 0.398

C#Cc1ccc(SC)cc1, C9H8S:

18
C9H8S
C 2.1365 1.4850 3.5575
C 1.6491 1.0611 2.5375
C 1.0736 0.5590 1.3294
C -0.3108 0.5093 1.1672
C -0.8746 0.0206 -0.0052
C -0.0576 -0.4304 -1.0410
S -0.6458 -1.0725 -2.5648
C -2.4279 -0.9985 -2.3652
C 1.3328 -0.3796 -0.8825
C 1.8903 0.1076 0.2847
H 2.5647 1.8561 4.4550
H -0.9499 0.8570 1.9662
H -1.9495 -0.0025 -0.0983
H -2.7716 0.0264 -2.2456
H -2.7562 -1.6091 -1.5271
H -2.8412 -1.4065 -3.2841
H 1.9738 -0.7259 -1.6821
H 2.9640 0.1431 0.3985

Harmonic vibrations (cm^-1): 49, 84, 124, 210, 212, 258, 315, 378, 406, 420, 522, 533, 594, 615, 649, 663, 723, 751, 797, 834, 841, 963, 976, 982, 990, 1036, 1117, 1134, 1203, 1229, 1294, 1331, 1359, 1431, 1478, 1495, 1529, 1593, 1645, 2165, 3046, 3136, 3150, 3183, 3197, 3207, 3218, 3464
Zero-point energy: 3.752 eV
Entropy at 298.15 K (vibrations below 60 cm^-1 counted as 60): 405.4 J/(mol K)
Rotational constants (GHz): 4.119, 0.564, 0.498

C=C(C)c1ccc(C(C)C)cc1, C12H16:

28
C12H16
C -1.7815 -1.1409 -3.4309
C -1.9349 -1.2304 -2.1041
C -3.0493 -2.0436 -1.5090
C -1.0071 -0.5476 -1.1734
C -0.3774 0.6485 -1.5273
C 0.5175 1.2689 -0.6652
C 0.8145 0.7266 0.5841
C 1.8069 1.3963 1.5049
C 3.0415 0.5191 1.7087
C 1.1786 1.7625 2.8478
C 0.1696 -0.4556 0.9480
C -0.7295 -1.0769 0.0908
H -0.9572 -0.5989 -3.8720
H -2.4732 -1.6284 -4.1034
H -2.6629 -2.9090 -0.9691
H -3.6282 -1.4524 -0.7990
H -3.7146 -2.4075 -2.2886
H -0.6064 1.1083 -2.4788
H 0.9875 2.1974 -0.9646
H 2.1248 2.3209 1.0162
H 2.7677 -0.4210 2.1892
H 3.7708 1.0214 2.3448
H 3.5162 0.2831 0.7572
H 0.3024 2.3954 2.7137
H 0.8666 0.8667 3.3860
H 1.8963 2.2936 3.4731
H 0.3683 -0.9028 1.9137
H -1.2067 -1.9939 0.4073

Harmonic vibrations (cm^-1): 31, 50, 72, 150, 172, 205, 235, 243, 263, 288, 328, 367, 414, 463, 468, 508, 536, 573, 647, 671, 709, 772, 794, 849, 856, 911, 915, 932, 949, 968, 973, 985, 1023, 1036, 1068, 1076, 1130, 1141, 1144, 1179, 1208, 1246, 1301, 1326, 1347, 1351, 1379, 1402, 1414, 1420, 1438, 1454, 1490, 1492, 1497, 1504, 1509, 1514, 1554, 1609, 1660, 1683, 3031, 3032, 3034, 3036, 3098, 3104, 3110, 3116, 3118, 3131, 3150, 3167, 3171, 3192, 3196, 3239
Zero-point energy: 6.684 eV
Entropy at 298.15 K (vibrations below 60 cm^-1 counted as 60): 455.9 J/(mol K)
Rotational constants (GHz): 2.461, 0.453, 0.421

C=C(C)c1ccc(C(F)F)cc1, C10H10F2:

22
C10H10F2
C 0.5941 -0.0978 3.0521
C -0.3043 0.2531 2.1239
C -1.6339 0.8314 2.5173
C -0.0367 0.0639 0.6795
C 1.2687 0.0914 0.1747
C 1.5196 -0.1049 -1.1738
C 0.4644 -0.3232 -2.0568
C 0.7457 -0.5758 -3.5073
F 1.7996 0.1747 -3.9261
F -0.3232 -0.2344 -4.2729
C -0.8385 -0.3400 -1.5757
C -1.0838 -0.1380 -0.2227
H 1.5352 -0.5601 2.7917
H 0.3915 0.0576 4.1023
H -2.4466 0.1383 2.2954
H -1.6569 1.0397 3.5843
H -1.8377 1.7545 1.9741
H 2.0931 0.2954 0.8429
H 2.5328 -0.0638 -1.5472
H 0.9835 -1.6166 -3.7278
H -1.6616 -0.4972 -2.2572
H -2.1050 -0.1481 0.1293

Harmonic vibrations (cm^-1): 23, 50, 74, 145, 203, 214, 249, 284, 396, 410, 422, 451, 507, 531, 550, 612, 645, 691, 731, 775, 839, 854, 901, 918, 949, 979, 993, 1025, 1038, 1069, 1107, 1110, 1140, 1146, 1210, 1261, 1306, 1333, 1348, 1394, 1406, 1416, 1436, 1454, 1491, 1505, 1557, 1615, 1666, 1684, 3036, 3083, 3098, 3133, 3153, 3193, 3198, 3208, 3214, 3241
Zero-point energy: 4.753 eV
Entropy at 298.15 K (vibrations below 60 cm^-1 counted as 60): 434.8 J/(mol K)
Rotational constants (GHz): 2.612, 0.447, 0.393